Electron affinities of radicals (computed, isolated molecules, 298.15 K, ±0.5 kcal/mol)

radical: anion, electron affinity (kcal/mol)
C=C[N]C(C=C)CN: C=C[N-]C(C=C)CN, 35.8
C=CNC(C=C)C[NH]: C=CNC(C=C)C[NH-], 32.7